Deprotonation enthalpy by substituent (computed, gas phase, 298.15 K, ±0.6 kcal/mol)

| substituent | molecule | product | deprotonation enthalpy (kcal/mol) |
| --- | --- | --- | --- |
| nitro | O=Cc1nc2ccc([N+](=O)[O-])cc2[nH]1 | O=Cc1nc2ccc([N+](=O)[O-])cc2[n-]1 | 321.2 |
| cyano | N#Cc1ccc2nc(C=O)[nH]c2c1 | N#Cc1ccc2nc(C=O)[n-]c2c1 | 322.4 |
| methylsulfonyl | CS(=O)(=O)c1ccc2nc(C=O)[nH]c2c1 | CS(=O)(=O)c1ccc2nc(C=O)[n-]c2c1 | 322.9 |
| formyl | O=Cc1ccc2nc(C=O)[nH]c2c1 | O=Cc1ccc2nc(C=O)[n-]c2c1 | 325.0 |
| trifluoromethyl | O=Cc1nc2ccc(C(F)(F)F)cc2[nH]1 | O=Cc1nc2ccc(C(F)(F)F)cc2[n-]1 | 325.9 |
| carboxy | O=Cc1nc2ccc(C(=O)O)cc2[nH]1 | O=Cc1nc2ccc(C(=O)O)cc2[n-]1 | 326.9 |
| acetyl | CC(=O)c1ccc2nc(C=O)[nH]c2c1 | CC(=O)c1ccc2nc(C=O)[n-]c2c1 | 327.2 |
| methoxycarbonyl | COC(=O)c1ccc2nc(C=O)[nH]c2c1 | COC(=O)c1ccc2nc(C=O)[n-]c2c1 | 328.3 |
| bromo | O=Cc1nc2ccc(Br)cc2[nH]1 | O=Cc1nc2ccc(Br)cc2[n-]1 | 328.8 |
| chloro | O=Cc1nc2ccc(Cl)cc2[nH]1 | O=Cc1nc2ccc(Cl)cc2[n-]1 | 329.3 |
| ethynyl | C#Cc1ccc2nc(C=O)[nH]c2c1 | C#Cc1ccc2nc(C=O)[n-]c2c1 | 329.9 |
| acetoxy | CC(=O)Oc1ccc2nc(C=O)[nH]c2c1 | CC(=O)Oc1ccc2nc(C=O)[n-]c2c1 | 330.3 |
| fluoro | O=Cc1nc2ccc(F)cc2[nH]1 | O=Cc1nc2ccc(F)cc2[n-]1 | 331.2 |
| hydroxy | O=Cc1nc2ccc(O)cc2[nH]1 | O=Cc1nc2ccc(O)cc2[n-]1 | 334.6 |
| H | O=Cc1nc2ccccc2[nH]1 | O=Cc1nc2ccccc2[n-]1 | 334.6 |
| tert-butyl | CC(C)(C)c1ccc2nc(C=O)[nH]c2c1 | CC(C)(C)c1ccc2nc(C=O)[n-]c2c1 | 335.1 |
| isopropyl | CC(C)c1ccc2nc(C=O)[nH]c2c1 | CC(C)c1ccc2nc(C=O)[n-]c2c1 | 335.1 |
| methoxy | COc1ccc2nc(C=O)[nH]c2c1 | COc1ccc2nc(C=O)[n-]c2c1 | 335.3 |
| methyl | Cc1ccc2nc(C=O)[nH]c2c1 | Cc1ccc2nc(C=O)[n-]c2c1 | 335.6 |
| dimethylamino | CN(C)c1ccc2nc(C=O)[nH]c2c1 | CN(C)c1ccc2nc(C=O)[n-]c2c1 | 337.6 |

| substituent | molecule | product | deprotonation enthalpy (kcal/mol) |
| --- | --- | --- | --- |
| carboxy | CN(C)CS(=O)(=O)NCC(=O)O | CN(C)[CH-]S(=O)(=O)NCC(=O)O | 355.4 |
| cyano | CN(C)CS(=O)(=O)NCC#N | CN(C)[CH-]S(=O)(=O)NCC#N | 359.1 |
| acetamido | CC(=O)NCNS(=O)(=O)CN(C)C | CC(=O)NCNS(=O)(=O)[CH-]N(C)C | 359.5 |
| nitro | CN(C)CS(=O)(=O)NC[N+](=O)[O-] | CN(C)[CH-]S(=O)(=O)NC[N+](=O)[O-] | 360.5 |
| bromo | CN(C)CS(=O)(=O)NCBr | CN(C)[CH-]S(=O)(=O)NCBr | 361.1 |
| trifluoromethyl | CN(C)CS(=O)(=O)NCC(F)(F)F | CN(C)[CH-]S(=O)(=O)NCC(F)(F)F | 361.2 |
| chloro | CN(C)CS(=O)(=O)NCCl | CN(C)[CH-]S(=O)(=O)NCCl | 361.9 |
| formyl | CN(C)CS(=O)(=O)NCC=O | CN(C)[CH-]S(=O)(=O)NCC=O | 363.5 |
| methylthio | CSCNS(=O)(=O)CN(C)C | CSCNS(=O)(=O)[CH-]N(C)C | 363.8 |
| ethynyl | C#CCNS(=O)(=O)CN(C)C | C#CCNS(=O)(=O)[CH-]N(C)C | 364.8 |
| acetoxy | CC(=O)OCNS(=O)(=O)CN(C)C | CC(=O)OCNS(=O)(=O)[CH-]N(C)C | 365.7 |
| benzyl | CN(C)CS(=O)(=O)NCCc1ccccc1 | CN(C)[CH-]S(=O)(=O)NCCc1ccccc1 | 366.1 |
| fluoro | CN(C)CS(=O)(=O)NCF | CN(C)[CH-]S(=O)(=O)NCF | 366.7 |
| acetyl | CC(=O)CNS(=O)(=O)CN(C)C | CC(=O)CNS(=O)(=O)[CH-]N(C)C | 367.3 |
| aminomethyl | CN(C)CS(=O)(=O)NCCN | CN(C)[CH-]S(=O)(=O)NCCN | 367.6 |
| amino | CN(C)CS(=O)(=O)NCN | CN(C)[CH-]S(=O)(=O)NCN | 368.4 |
| ethyl | CCCNS(=O)(=O)CN(C)C | CCCNS(=O)(=O)[CH-]N(C)C | 369.0 |
| tert-butyl | CN(C)CS(=O)(=O)NCC(C)(C)C | CN(C)[CH-]S(=O)(=O)NCC(C)(C)C | 369.2 |
| dimethylamino | CN(C)CNS(=O)(=O)CN(C)C | CN(C)[CH-]S(=O)(=O)NCN(C)C | 369.2 |
| H | CNS(=O)(=O)CN(C)C | CNS(=O)(=O)[CH-]N(C)C | 369.6 |

| substituent | molecule | product | deprotonation enthalpy (kcal/mol) |
| --- | --- | --- | --- |
| nitro | CS(=O)(=O)COC(=O)NC[N+](=O)[O-] | CS(=O)(=O)COC(=O)N[CH-][N+](=O)[O-] | 338.5 |
| formyl | CS(=O)(=O)COC(=O)NCC=O | CS(=O)(=O)COC(=O)N[CH-]C=O | 341.7 |
| acetyl | CC(=O)CNC(=O)OCS(C)(=O)=O | CC(=O)[CH-]NC(=O)OCS(C)(=O)=O | 344.8 |
| carboxy | CS(=O)(=O)COC(=O)NCC(=O)O | CS(=O)(=O)COC(=O)N[CH-]C(=O)O | 348.5 |
| methoxycarbonyl | COC(=O)CNC(=O)OCS(C)(=O)=O | COC(=O)[CH-]NC(=O)OCS(C)(=O)=O | 352.2 |
| cyano | CS(=O)(=O)COC(=O)NCC#N | CS(=O)(=O)COC(=O)N[CH-]C#N | 352.6 |
| methylsulfonyl | CS(=O)(=O)CNC(=O)OCS(C)(=O)=O | CS(=O)(=O)[CH-]NC(=O)OCS(C)(=O)=O | 352.8 |
| carbamoyl | CS(=O)(=O)COC(=O)NCC(N)=O | CS(=O)(=O)COC(=O)N[CH-]C(N)=O | 355.8 |